Bonds broken and formed, computed (isolated molecules, 298.15 K, bond dissociation enthalpies in kcal/mol, ±0.5 kcal/mol)

NC(=O)C(N)C(=O)O + N -> NN + NC(C=O)C(=O)O: ΔH 54.9 kcal/mol
  broken: N-C in NC(=O)C(N)C(=O)O 105.8, N-H in N 107.2
  formed: N-N in NN 65.4, C-H in NC(C=O)C(=O)O 92.7

NC(C(=O)O)C1CO1 + C -> COC(=O)C(N)C1CO1 + [H][H]: ΔH 22.6 kcal/mol
  broken: O-H in NC(C(=O)O)C1CO1 109.6, C-H in C 104.7
  formed: O-C in COC(=O)C(N)C1CO1 87.6, H-H in [H][H] 104.1

NC(C(=O)O)[N+](=O)[O-] + ClCl -> NCl + O=C(O)C(Cl)[N+](=O)[O-]: ΔH 12.0 kcal/mol
  broken: N-C in NC(C(=O)O)[N+](=O)[O-] 87.7, Cl-Cl in ClCl 57.8
  formed: N-Cl in NCl 61.3, C-Cl in O=C(O)C(Cl)[N+](=O)[O-] 72.2